# Enthalpies of homolysis, calculated (isolated molecules, 298.15 K, ±2 kJ/mol)

## NC1COC(C(=O)O)C1

bond: radicals formed; enthalpy of homolysis (kJ/mol)
O-H: NC1COC(C([O])=O)C1 + [H]; 465.5
C-O: NC1COC([C]=O)C1 + [OH]; 462.5
N-H: [NH]C1COC(C(=O)O)C1 + [H]; 426.5
C-H: NC1[CH]C(C(=O)O)OC1 + [H]; 422.2
C-H: NC1[CH]OC(C(=O)O)C1 + [H]; 396.5
C-H: N[C]1COC(C(=O)O)C1 + [H]; 390.7
C-C: NC1C[CH]OC1 + O=[C]O; 366.7
C-N: [NH2] + O=C(O)C1C[CH]CO1; 363.4
C-H: NC1CO[C](C(=O)O)C1 + [H]; 357.6

## C=C(C)C(CN)CNC(C)=O

C-H: [CH]=C(C)C(CN)CNC(C)=O + [H]; 462.7
N-H: C=C(C)C(CN)C[N]C(C)=O + [H]; 451.1
N-H: C=C(C)C(C[NH])CNC(C)=O + [H]; 420.9
C-C: C=[C]C(CN)CNC(C)=O + [CH3]; 411.1
C-H: [CH2]C(=O)NCC(CN)C(=C)C + [H]; 411.0
C-C: C=[C]C + CC(=O)NC[CH]CN; 409.0
C-N: C=C(C)C(C[NH])CN + C[C]=O; 407.0
C-N: [CH2]C(CN)C(=C)C + CC([NH])=O; 406.8
C-H: C=C(C)C([CH]NC(C)=O)CN + [H]; 387.0
C-H: C=C(C)C([CH]N)CNC(C)=O + [H]; 383.4
C-H: [CH2]C(=C)C(CN)CNC(C)=O + [H]; 369.2
C-C: C=C(C)C(CN)CN[C]=O + [CH3]; 368.6
C-N: [CH2]C(CNC(C)=O)C(=C)C + [NH2]; 361.5
C-H: C=C(C)[C](CN)CNC(C)=O + [H]; 359.8
C-C: C=C(C)[CH]CN + [CH2]NC(C)=O; 299.9
C-C: C=C(C)[CH]CNC(C)=O + [CH2]N; 297.4